**Computed geometry and vibrations of C#C/C=C(\c1ccc(N)cc1)C1CC1, C13H13N (gas phase, Å, at the energy minimum)**

27
C#C/C=C(\c1ccc(N)cc1)C1CC1 C13H13N
C 3.488 -1.735 0.282
C 2.920 -0.755 0.705
C 2.288 0.412 1.220
C 1.030 0.782 0.913
C 0.190 -0.046 0.013
C 0.020 0.289 -1.331
C -0.753 -0.498 -2.173
C -1.381 -1.647 -1.691
N -2.208 -2.409 -2.521
C -1.216 -1.987 -0.347
C -0.439 -1.197 0.488
C 0.456 2.010 1.506
C -0.583 2.829 0.778
C -0.981 2.025 1.974
H 3.975 -2.597 -0.099
H 2.873 1.026 1.894
H 0.514 1.166 -1.727
H -0.869 -0.223 -3.214
H -2.300 -3.370 -2.239
H -1.984 -2.338 -3.499
H -1.698 -2.874 0.043
H -0.307 -1.482 1.523
H 1.152 2.573 2.114
H -0.516 3.901 0.879
H -0.914 2.474 -0.186
H -1.193 2.542 2.897
H -1.561 1.132 1.797

Vibrational wavenumbers, cm⁻¹: 23, 53, 64, 110, 124, 166, 176, 255, 277, 296, 344, 385, 412, 414, 436, 479, 519, 603, 605, 626, 640, 648, 681, 692, 758, 790, 831, 833, 834, 846, 852, 893, 923, 954, 973, 1015, 1033, 1037, 1056, 1084, 1091, 1132, 1143, 1156, 1198, 1208, 1220, 1244, 1304, 1312, 1353, 1398, 1403, 1459, 1468, 1508, 1558, 1624, 1651, 1662, 1676, 2153, 3147, 3152, 3161, 3167, 3170, 3170, 3187, 3190, 3236, 3249, 3464, 3565, 3667
Zero-point energy: 138.9 kcal/mol
Entropy at 298.15 K (vibrations below 60 cm^-1 counted as 60): 477.4 J/(mol K)
Rotational constants (GHz): 0.891, 0.554, 0.399